Tautomeric equilibria, calculated (gas phase, 298.15 K, ±2 kJ/mol)

tautomer A: tautomer B | ΔH (A to B) (kJ/mol) | ΔG (A to B) (kJ/mol) | B at equilibrium (%)
- O=C(C=C(O)O)Oc1ccc([N+](=O)[O-])cc1: O=C(O)CC(=O)Oc1ccc([N+](=O)[O-])cc1 | -30 | -34 | >99
- O=C(O)C=C(O)Oc1ccc([N+](=O)[O-])cc1: O=C(O)CC(=O)Oc1ccc([N+](=O)[O-])cc1 | -35 | -40 | >99
- O=C(C=C(O)O)Oc1ccco1: O=C(O)CC(=O)Oc1ccco1 | -28 | -32 | >99
- O=C(O)C=C(O)Oc1ccco1: O=C(O)CC(=O)Oc1ccco1 | -32 | -36 | >99
- O=C(O)C=C(O)Oc1cccs1: O=C(O)CC(=O)Oc1cccs1 | -30 | -35 | >99
- O=C(C=C(O)O)Oc1cccs1: O=C(O)CC(=O)Oc1cccs1 | -28 | -33 | >99
- O=C(C=C(O)O)Oc1ccncc1: O=C(O)CC(=O)Oc1ccncc1 | -29 | -34 | >99
- O=C(O)C=C(O)Oc1ccncc1: O=C(O)CC(=O)Oc1ccncc1 | -33 | -37 | >99
- C#CCC(C(=O)O)=C(O)O: C#CCC(C(=O)O)C(=O)O | -29 | -35 | >99
- C=C(C)C(C(=O)O)=C(O)O: C=C(C)C(C(=O)O)C(=O)O | -19 | -23 | >99
- C=CC(C(=O)O)=C(O)O: C=CC(C(=O)O)C(=O)O | -14 | -18 | >99
- CC(O)=NC(C(=O)O)C(=O)O: CC(=O)NC(C(=O)O)C(=O)O | -55 | -56 | >99
- CC(O)=NC(C(=O)O)=C(O)O: CC(=O)NC(C(=O)O)C(=O)O | -88 | -90 | >99
- C=C(O)NC(C(=O)O)C(=O)O: CC(=O)NC(C(=O)O)C(=O)O | -111 | -111 | >99
- CC(=O)NC(C(=O)O)=C(O)O: CC(=O)NC(C(=O)O)C(=O)O | -27 | -29 | >99
- CC(C)(C)C(C(=O)O)=C(O)O: CC(C)(C)C(C(=O)O)C(=O)O | -56 | -58 | >99
- CN(C)C(C(=O)O)=C(O)O: CN(C)C(C(=O)O)C(=O)O | -25 | -25 | >99
- COC(=O)C(C(=O)O)=C(O)O: COC(=O)C(C(=O)O)C(=O)O | 29 | 24 | <1
- COCC(C(=O)O)=C(O)O: COCC(C(=O)O)C(=O)O | -31 | -33 | >99